## Bonds broken and formed, computed (gas phase, 298.15 K, bond dissociation enthalpies in kJ/mol, machine-learned potential, ±2 kJ/mol)

CC#CCC(=O)OC(=O)CSC + [H][H] (hydrogen) -> CC#CCC(=O)OC(C)=O + CS (methanethiol); broken C-S in CC#CCC(=O)OC(=O)CSC 287.5, H-H in [H][H] (hydrogen) 435.4; formed C-H in CC#CCC(=O)OC(C)=O 413.0, S-H in CS (methanethiol) 360.3; ΔH 722.9 - 773.3 = -50.4 kJ/mol

CC(=O)NCC(=O)OC(=O)Cc1ccc(Cl)cc1 + [H][H] (hydrogen) -> CC(=O)NCC(=O)OC=O + Cc1ccc(Cl)cc1; broken C-C in CC(=O)NCC(=O)OC(=O)Cc1ccc(Cl)cc1 336.8, H-H in [H][H] (hydrogen) 435.4; formed C-H in CC(=O)NCC(=O)OC=O 411.1, C-H in Cc1ccc(Cl)cc1 373.9; ΔH 772.2 - 785.0 = -12.8 kJ/mol

CC(=O)OC(=O)CC(C)(C)C + Br (hydrogen bromide) -> CC(=O)Br + CC(C)(C)CC(=O)O; broken C-O in CC(=O)OC(=O)CC(C)(C)C 373.6, Br-H in Br (hydrogen bromide) 364.7; formed C-Br in CC(=O)Br 290.0, O-H in CC(C)(C)CC(=O)O 454.9; ΔH 738.3 - 744.9 = -6.6 kJ/mol

CC(=O)OC(=O)CC1CC1 + CCl (chloromethane) -> CC(=O)OC(C)=O (acetic anhydride) + ClCC1CC1 (chloromethylcyclopropane); broken C-C in CC(=O)OC(=O)CC1CC1 364.0, C-Cl in CCl (chloromethane) 349.7; formed C-C in CC(=O)OC(C)=O (acetic anhydride) 378.5, C-Cl in ClCC1CC1 (chloromethylcyclopropane) 344.1; ΔH 713.7 - 722.6 = -8.9 kJ/mol